## Conformers, calculated (isolated molecules, atoms numbered as in the SMILES, hydrogens last, from a machine-learned potential, ±0.1 kcal/mol)

### N[C@@H]1CCC[C@@H]1CCC[C@H]1CCCc2ncsc21

| conformer | shape | relative energy (kcal/mol) |
| --- | --- | --- |
| 1 | H19-N1-C2-C3 -177°; C5-C6-C7-C8 -179°; C6-C7-C8-C9 179°; C7-C8-C9-C10 -162°; C8-C9-C10-C11 -62° | 0.00 |
| 2 | H19-N1-C2-C3 -179°; C5-C6-C7-C8 66°; C6-C7-C8-C9 179°; C7-C8-C9-C10 177°; C8-C9-C10-C11 61° | 0.59 |
| 3 | H19-N1-C2-C3 -178°; C5-C6-C7-C8 60°; C6-C7-C8-C9 57°; C7-C8-C9-C10 57°; C8-C9-C10-C11 59° | 0.74 |
| 4 | H19-N1-C2-C3 -62°; C5-C6-C7-C8 -178°; C6-C7-C8-C9 -61°; C7-C8-C9-C10 -178°; C8-C9-C10-C11 62° | 1.00 |
| 5 | H19-N1-C2-C3 53°; C5-C6-C7-C8 58°; C6-C7-C8-C9 61°; C7-C8-C9-C10 171°; C8-C9-C10-C11 60° | 1.96 |

### N[C@@H]1CCC[C@H]1CCC[C@@H]1CCCc2ncsc21

| conformer | shape | relative energy (kcal/mol) |
| --- | --- | --- |
| 1 | H19-N1-C2-C3 53°; C5-C6-C7-C8 -62°; C6-C7-C8-C9 -60°; C7-C8-C9-C10 -167°; C8-C9-C10-C11 -59° | 0.00 |
| 2 | H19-N1-C2-C3 -179°; C5-C6-C7-C8 -64°; C6-C7-C8-C9 -173°; C7-C8-C9-C10 -59°; C8-C9-C10-C11 -58° | 0.03 |
| 3 | H19-N1-C2-C3 -65°; C5-C6-C7-C8 -65°; C6-C7-C8-C9 178°; C7-C8-C9-C10 61°; C8-C9-C10-C11 -164° | 0.96 |
| 4 | H19-N1-C2-C3 -61°; C5-C6-C7-C8 -63°; C6-C7-C8-C9 178°; C7-C8-C9-C10 173°; C8-C9-C10-C11 61° | 1.24 |
| 5 | H19-N1-C2-C3 -180°; C5-C6-C7-C8 68°; C6-C7-C8-C9 -171°; C7-C8-C9-C10 -60°; C8-C9-C10-C11 -58° | 1.26 |

### N[C@@H]1CCC[C@H]1CCC[C@H]1CCCc2ncsc21

| conformer | shape | relative energy (kcal/mol) |
| --- | --- | --- |
| 1 | H19-N1-C2-C3 -59°; C5-C6-C7-C8 -62°; C6-C7-C8-C9 -177°; C7-C8-C9-C10 -174°; C8-C9-C10-C11 160° | 0.00 |
| 2 | H19-N1-C2-C3 -175°; C5-C6-C7-C8 -59°; C6-C7-C8-C9 -63°; C7-C8-C9-C10 178°; C8-C9-C10-C11 68° | 0.25 |
| 3 | H19-N1-C2-C3 -59°; C5-C6-C7-C8 -63°; C6-C7-C8-C9 -179°; C7-C8-C9-C10 -173°; C8-C9-C10-C11 -62° | 0.45 |
| 4 | H19-N1-C2-C3 -62°; C5-C6-C7-C8 67°; C6-C7-C8-C9 -178°; C7-C8-C9-C10 175°; C8-C9-C10-C11 60° | 0.46 |
| 5 | H19-N1-C2-C3 -170°; C5-C6-C7-C8 -179°; C6-C7-C8-C9 57°; C7-C8-C9-C10 53°; C8-C9-C10-C11 61° | 1.01 |